Reaction enthalpies from bond strengths, calculated (gas phase, 298.15 K, bond dissociation enthalpies in kcal/mol, from a machine-learned potential, ±0.6 kcal/mol)

CN(C)CNC(=O)OCC1CC1 + chloromethane (CCl) → trimethylamine (CN(C)C) + O=C(NCCl)OCC1CC1; broken N-C in CN(C)CNC(=O)OCC1CC1 75.9, C-Cl in chloromethane (CCl) 83.6; formed N-C in trimethylamine (CN(C)C) 78.8, C-Cl in O=C(NCCl)OCC1CC1 79.2; ΔH 159.5 - 158.0 = 1.5 kcal/mol

CN(C)CNC(=O)OCF + hydrogen bromide (Br) → O=C(NCBr)OCF + dimethylamine (CNC); broken C-N in CN(C)CNC(=O)OCF 76.9, Br-H in hydrogen bromide (Br) 87.2; formed C-Br in O=C(NCBr)OCF 64.9, N-H in dimethylamine (CNC) 93.8; ΔH 164.1 - 158.7 = 5.4 kcal/mol

CN(C)COC(=O)NCC(N)=O + hydrogen chloride (Cl) → NC(=O)CNC(=O)OCCl + dimethylamine (CNC); broken C-N in CN(C)COC(=O)NCC(N)=O 84.6, Cl-H in hydrogen chloride (Cl) 103.0; formed C-Cl in NC(=O)CNC(=O)OCCl 83.0, N-H in dimethylamine (CNC) 93.8; ΔH 187.6 - 176.8 = 10.8 kcal/mol